Calculated positions (Å), relaxed molecules. Atoms in the order of the SMILES, hydrogens last

## N#CC[C@H](C#N)C[N+](=O)[O-]

Bonds of each atom but hydrogen, with their lengths:
N1: C2 1.155
C2: N1 1.155, C3 1.463
C3: C2 1.463, C4 1.539, H11 1.089, H12 1.088
C4: C3 1.539, C5 1.467, C7 1.523, H13 1.089
C5: C4 1.467, N6 1.155
N6: C5 1.155
C7: C4 1.523, N8 1.499, H14 1.087, H15 1.088
N8: C7 1.499, O9 1.223, O10 1.216
O9: N8 1.223
O10: N8 1.216

Angles: N1–C2–C3 177°, C2–C3–C4 112°, C3–C4–C5 111°, C3–C4–C7 113°, C5–C4–C7 108°, C4–C5–N6 180°, C4–C7–N8 112°, C7–N8–O9 118°, C7–N8–O10 116°, O9–N8–O10 126°

atom x y z
N1 -2.242 -1.550 -1.225
C2 -1.840 -0.853 -0.396
C3 -1.269 0.024 0.626
C4 -0.033 0.778 0.104
C5 -0.407 1.713 -0.963
N6 -0.699 2.446 -1.807
C7 1.054 -0.144 -0.433
N8 1.675 -0.966 0.656
O9 1.483 -0.629 1.816
O10 2.354 -1.907 0.293
H11 -0.978 -0.574 1.488
H12 -2.026 0.736 0.949
H13 0.376 1.356 0.931
H14 1.873 0.421 -0.871
H15 0.678 -0.850 -1.170

## C=CC(C=C)OC/C=C\CC(=O)O

Bonds of each atom but hydrogen, with their lengths:
C1: C2 1.331, H14 1.080, H15 1.082
C2: C1 1.331, C3 1.500, H16 1.084
C3: C2 1.500, C4 1.495, O6 1.436, H17 1.096
C4: C3 1.495, C5 1.330, H18 1.084
C5: C4 1.330, H19 1.080, H20 1.083
O6: C3 1.436, C7 1.430
C7: O6 1.430, C8 1.497, H21 1.091, H22 1.095
C8: C7 1.497, C9 1.336, H23 1.081
C9: C8 1.336, C10 1.500, H24 1.083
C10: C9 1.500, C11 1.525, H25 1.086, H26 1.091
C11: C10 1.525, O12 1.201, O13 1.338
O12: C11 1.201
O13: C11 1.338, H27 0.976

Angles: C1–C2–C3 124°, C2–C3–C4 112°, C2–C3–O6 110°, C4–C3–O6 106°, C3–C4–C5 123°, C3–O6–C7 113°, O6–C7–C8 109°, C7–C8–C9 124°, C8–C9–C10 125°, C9–C10–C11 111°, C10–C11–O12 123°, C10–C11–O13 115°, O12–C11–O13 122°

atom x y z
C1 -0.824 -1.326 3.295
C2 -1.013 -0.312 2.453
C3 0.009 0.134 1.450
C4 0.382 1.569 1.644
C5 1.612 1.967 1.958
O6 -0.516 0.026 0.118
C7 -0.664 -1.329 -0.315
C8 -1.205 -1.332 -1.711
C9 -0.532 -0.863 -2.766
C10 0.837 -0.253 -2.715
C11 0.762 1.264 -2.847
O12 1.171 1.861 -3.805
O13 0.192 1.900 -1.817
H14 -1.576 -1.607 4.017
H15 0.098 -1.893 3.289
H16 -1.939 0.252 2.463
H17 0.903 -0.495 1.535
H18 -0.418 2.289 1.518
H19 1.845 3.012 2.102
H20 2.418 1.255 2.082
H21 -1.336 -1.858 0.362
H22 0.314 -1.820 -0.268
H23 -2.204 -1.719 -1.857
H24 -1.010 -0.876 -3.738
H25 1.447 -0.609 -3.540
H26 1.334 -0.494 -1.774
H27 -0.081 1.259 -1.134